## Conformers, calculated (isolated molecules, atoms numbered as in the SMILES, hydrogens last, ±0.4 kJ/mol)

### CSc1cscc1NC(C)=O

conformer: shape, relative energy (kJ/mol)
- 1: C1-S2-C3-C4 -98°; C6-C7-N8-C9 2°; C7-N8-C9-C10 -179°, 0.0
- 2: C1-S2-C3-C4 -107°; C6-C7-N8-C9 29°; C7-N8-C9-C10 -3°, 16.6
- 3: C1-S2-C3-C4 84°; C6-C7-N8-C9 -112°; C7-N8-C9-C10 -171°, 19.9
- 4: C1-S2-C3-C4 -121°; C6-C7-N8-C9 -111°; C7-N8-C9-C10 12°, 22.8

### CSc1cscc1O

- 1: C1-S2-C3-C4 -96°; C6-C7-O8-H14 -172°, 0.0
- 2: C1-S2-C3-C4 -121°; C6-C7-O8-H14 -3°, 12.8

### CSc1cscc1OC(C)=O

- 1: C1-S2-C3-C4 78°; C6-C7-O8-C9 -114°; C7-O8-C9-C10 -171°, 0.0
- 2: C1-S2-C3-C4 115°; C6-C7-O8-C9 8°; C7-O8-C9-C10 179°, 2.9
- 3: C1-S2-C3-C4 -123°; C6-C7-O8-C9 -106°; C7-O8-C9-C10 11°, 13.3

### CSc1cscc1S(C)(=O)=O

- 1: C1-S2-C3-C4 -103°; C6-C7-S8-C9 -115°, 0.0
- 2: C1-S2-C3-C4 11°; C6-C7-S8-C9 -107°, 4.3
- 3: C1-S2-C3-C4 99°; C6-C7-S8-C9 -4°, 22.4